Computed conformers (isolated molecules, atoms numbered as in the SMILES, hydrogens last, from a machine-learned potential, ±0.1 kcal/mol):

O=[N+]([O-])c1cc(C2CCC2)n[nH]1:

| conformer | shape | energy above the lowest (kcal/mol) |
| --- | --- | --- |
| 1 | O1-N2-C4-C5 -180°; C5-C6-C7-C8 -52° | 0.00 |
| 2 | O1-N2-C4-C5 -180°; C5-C6-C7-C8 -128° | 0.08 |
| 3 | O1-N2-C4-C5 0°; C5-C6-C7-C8 -48° | 0.74 |
| 4 | O1-N2-C4-C5 0°; C5-C6-C7-C8 -171° | 1.14 |
| 5 | O1-N2-C4-C5 180°; C5-C6-C7-C8 80° | 1.38 |

O=C(Cl)CCC(=O)c1cccs1:

| conformer | shape | energy above the lowest (kcal/mol) |
| --- | --- | --- |
| 1 | O1-C2-C4-C5 -11°; C2-C4-C5-C6 -70°; C4-C5-C6-O7 -6°; C5-C6-C8-C9 -1° | 0.00 |
| 2 | O1-C2-C4-C5 0°; C2-C4-C5-C6 -180°; C4-C5-C6-O7 0°; C5-C6-C8-C9 0° | 0.37 |
| 3 | O1-C2-C4-C5 145°; C2-C4-C5-C6 -58°; C4-C5-C6-O7 2°; C5-C6-C8-C9 -2° | 1.16 |
| 4 | O1-C2-C4-C5 0°; C2-C4-C5-C6 -179°; C4-C5-C6-O7 0°; C5-C6-C8-C9 -180° | 1.20 |
| 5 | O1-C2-C4-C5 -2°; C2-C4-C5-C6 180°; C4-C5-C6-O7 84°; C5-C6-C8-C9 -4° | 2.02 |

CS/C=C/C=C/C=C\CF:

| conformer | shape | energy above the lowest (kcal/mol) |
| --- | --- | --- |
| 1 | C1-S2-C3-C4 -154°; C3-C4-C5-C6 180°; C5-C6-C7-C8 -179°; C7-C8-C9-F10 -126° | 0.00 |
| 2 | C1-S2-C3-C4 -177°; C3-C4-C5-C6 179°; C5-C6-C7-C8 178°; C7-C8-C9-F10 130° | 0.11 |
| 3 | C1-S2-C3-C4 -149°; C3-C4-C5-C6 179°; C5-C6-C7-C8 179°; C7-C8-C9-F10 3° | 1.01 |
| 4 | C1-S2-C3-C4 -167°; C3-C4-C5-C6 -179°; C5-C6-C7-C8 34°; C7-C8-C9-F10 145° | 2.35 |